Calculated reaction enthalpies from bond strengths (gas phase, 298.15 K, bond dissociation enthalpies in kJ/mol, ±2 kJ/mol)

COCCC(C)OC + OO → COCO + COC(C)CO; broken C-C in COCCC(C)OC 369.9, O-O in OO 209.5; formed C-O in COCO 408.7, C-O in COC(C)CO 406.1; ΔH 579.4 - 814.8 = -235.4 kJ/mol